Heats of reaction (computed, isolated molecules, 298.15 K, ±0.03 eV)

reaction: type | reaction enthalpy (eV)
Cc1ncc(CO)s1 + methane, C ⇌ methanol, CO + Cc1cnc(C)s1: exchange of groups with methane | 0.196
Cc1ncc(CO)s1 + chlorine, ClCl ⇌ Cc1nc(Cl)c(CO)s1 + hydrogen chloride, Cl: chlorination of the aromatic ring | -1.226
N#CC(N)(CO)CCF + chlorine, ClCl ⇌ N#CC(N)(CO)CC(F)Cl + hydrogen chloride, Cl: chlorination of a saturated carbon | -1.258
N#CC(N)(CO)CCF ⇌ N#CC(N)(C=O)CCF + hydrogen, [H][H]: loss of hydrogen from the alcohol | 0.973